Calculated vibrations (isolated molecules, harmonic):

**COC/C=C\C=N\c1ccccc1, C11H13NO**

Frequencies (harmonic, cm-1): 26, 35, 54, 84, 104, 172, 185, 224, 233, 293, 336, 389, 417, 454, 493, 533, 606, 625, 651, 706, 754, 783, 849, 852, 923, 983, 985, 994, 998, 1002, 1016, 1021, 1038, 1046, 1099, 1165, 1171, 1174, 1188, 1190, 1231, 1240, 1255, 1276, 1316, 1350, 1355, 1406, 1448, 1480, 1485, 1500, 1508, 1521, 1525, 1627, 1643, 1653, 1702, 2966, 2995, 3024, 3051, 3060, 3146, 3171, 3180, 3186, 3192, 3195, 3204, 3211
Zero-point energy: 568 kJ/mol
Entropy at 298.15 K (vibrations below 60 cm^-1 counted as 60): 473.2 J/(mol K)
Rotational constants (GHz): 1.933, 0.278, 0.251

**CO[C@@H]1CCN[C@]1(Cc1cc(C)cc(O)c1)NO, C13H20N2O3**

Frequencies (harmonic, cm-1): 22, 28, 33, 61, 70, 109, 160, 169, 193, 204, 212, 237, 243, 257, 276, 301, 320, 359, 365, 388, 437, 488, 494, 518, 533, 543, 576, 584, 611, 612, 649, 692, 739, 796, 839, 865, 878, 889, 893, 900, 934, 937, 970, 983, 995, 1014, 1016, 1040, 1048, 1063, 1095, 1107, 1128, 1148, 1164, 1179, 1189, 1193, 1211, 1213, 1222, 1243, 1259, 1296, 1318, 1324, 1329, 1335, 1350, 1363, 1380, 1391, 1412, 1417, 1454, 1476, 1479, 1480, 1487, 1492, 1497, 1503, 1508, 1519, 1534, 1538, 1652, 1666, 2969, 3006, 3009, 3038, 3042, 3061, 3074, 3097, 3100, 3104, 3122, 3128, 3146, 3152, 3174, 3190, 3489, 3526, 3685, 3839
Zero-point energy: 856 kJ/mol
Entropy at 298.15 K (vibrations below 60 cm^-1 counted as 60): 565.0 J/(mol K)
Rotational constants (GHz): 0.801, 0.247, 0.202

**CN[C@@H]1NCC[C@@H](C(=O)O[C@@]2(N)CC[C@@]3(Cl)CCN[C@@]32SC)O1, C14H25ClN4O3S**

Frequencies (harmonic, cm-1): 17, 41, 51, 70, 82, 95, 115, 130, 156, 161, 172, 180, 202, 210, 223, 234, 255, 258, 270, 283, 301, 332, 344, 350, 363, 373, 386, 397, 414, 432, 460, 493, 507, 526, 563, 602, 607, 624, 636, 659, 690, 727, 738, 759, 771, 786, 804, 819, 823, 851, 880, 888, 894, 916, 926, 938, 942, 963, 972, 986, 989, 994, 1004, 1008, 1022, 1043, 1052, 1090, 1112, 1116, 1136, 1151, 1174, 1178, 1183, 1186, 1191, 1225, 1234, 1245, 1257, 1265, 1269, 1278, 1287, 1311, 1325, 1327, 1349, 1355, 1364, 1366, 1369, 1376, 1384, 1399, 1415, 1433, 1461, 1466, 1479, 1481, 1486, 1489, 1498, 1500, 1501, 1514, 1519, 1522, 1537, 1654, 1779, 3015, 3044, 3056, 3057, 3058, 3059, 3072, 3086, 3086, 3090, 3098, 3106, 3115, 3120, 3130, 3132, 3145, 3148, 3153, 3182, 3512, 3513, 3514, 3560, 3607
Zero-point energy: 1069 kJ/mol
Entropy at 298.15 K (vibrations below 60 cm^-1 counted as 60): 650.0 J/(mol K)
Rotational constants (GHz): 0.537, 0.133, 0.128